Distorted molecules: computed positions (Å) and forces (eV/Å, ±0.009); atoms in the order of the SMILES, hydrogens last

O=C1[C@H]([C@@H]2CO2)CC[C@@H]1c1ccc([N+](=O)[O-])cc1

Energy above the relaxed shape: 0.654 eV

31
positions, forces
O -0.390 -1.824 -1.433 1.378 -1.176 -1.224
C -1.094 -1.196 -0.728 -1.658 1.138 0.873
C -2.519 -0.716 -1.102 1.664 1.028 -0.448
C -2.432 0.371 -2.130 1.434 0.481 -1.964
C -1.383 0.441 -3.230 -1.015 -0.516 2.138
O -1.301 1.276 -2.074 -0.234 -0.112 0.482
C -3.034 -0.139 0.157 -0.901 -2.293 3.016
C -1.837 0.339 0.966 0.461 0.268 -0.035
C -0.788 -0.725 0.689 0.690 -0.804 0.435
C 0.664 -0.366 0.888 0.757 -0.360 0.921
C 1.508 -1.051 1.818 -2.526 1.524 -1.918
C 2.785 -0.635 2.009 0.998 -2.747 2.114
C 3.303 0.337 1.270 0.874 2.787 -2.428
N 4.729 0.710 1.431 0.180 1.346 -0.020
O 5.384 0.115 2.259 0.078 -0.741 0.346
O 5.183 1.674 0.798 -0.808 -0.748 -0.048
C 2.535 1.036 0.305 2.017 0.530 0.549
C 1.229 0.688 0.156 -1.429 -0.154 -0.896
H -3.067 -1.515 -1.510 -0.809 -1.062 -0.402
H -3.359 0.888 -2.347 -0.076 0.001 0.086
H -1.593 0.967 -4.110 -0.375 0.544 -1.123
H -0.643 -0.329 -3.266 0.313 -0.366 -0.070
H -3.783 0.586 0.076 -0.991 1.224 -0.459
H -3.528 -0.963 0.775 0.519 0.780 -0.741
H -1.994 0.469 2.048 -0.184 0.047 -0.532
H -1.497 1.266 0.520 0.160 0.361 0.197
H -1.017 -1.610 1.319 0.069 0.275 -0.188
H 1.090 -1.849 2.350 -0.333 -1.018 0.792
H 3.404 -1.213 2.705 -0.108 0.553 -0.278
H 3.031 1.851 -0.254 -0.512 -0.697 0.338
H 0.606 1.171 -0.614 0.368 -0.091 0.491

NC[C@@H](Br)B(O)O

Energy above the relaxed shape: 0.948 eV

14
positions, forces
N 0.946 1.400 -0.164 -2.892 -4.478 -5.013
C 1.190 -0.090 -0.416 -1.848 3.435 4.497
C 0.060 -0.779 0.331 1.227 0.049 1.068
Br 0.281 -0.605 2.345 0.186 0.058 -0.799
B -1.374 -0.335 -0.043 -1.806 0.480 -1.862
O -2.342 0.097 0.808 0.008 -0.383 -2.114
O -1.772 -0.432 -1.382 -0.267 0.294 1.642
H 1.088 1.607 0.711 0.978 1.159 5.994
H 1.564 1.867 -0.699 2.346 2.220 -2.105
H 2.132 -0.322 -0.027 1.392 -0.917 0.479
H 1.140 -0.303 -1.398 -0.275 -0.534 -3.414
H 0.209 -1.817 0.218 -0.155 -1.367 -0.072
H -1.957 0.148 1.648 0.535 0.225 2.168
H -1.100 -0.743 -1.965 0.571 -0.244 -0.471

CS(=O)(=O)[SiH2]OCCN

Energy above the relaxed shape: 5.251 eV

20
positions, forces
C -0.606 -2.605 1.763 -2.209 -5.997 -3.497
S -0.756 -1.681 0.345 1.679 9.979 6.651
O -0.480 -2.366 -0.760 0.519 -6.830 -8.637
O -1.884 -0.745 0.419 -0.988 -1.344 -0.002
Si 0.923 -0.143 0.355 -2.092 -1.097 2.806
O 0.819 1.408 0.705 0.670 1.121 3.096
C 0.334 2.301 -0.145 -1.350 7.691 1.359
C 0.578 1.876 -1.585 -7.021 4.794 3.389
N 0.049 0.664 -1.207 -4.034 -8.846 -5.984
H -0.692 -2.066 2.587 -0.371 2.427 3.546
H 0.346 -3.243 1.717 -1.666 0.852 0.010
H -1.695 -3.279 1.584 3.181 1.316 0.954
H 1.435 -0.551 1.695 0.003 -0.156 0.357
H 1.990 -0.348 -0.383 3.407 -1.361 -2.611
H 0.822 3.343 0.079 -0.798 -1.632 -0.218
H -0.889 2.520 0.090 2.995 -0.698 -1.037
H -0.116 2.570 -2.179 1.351 -1.305 0.130
H 1.534 1.845 -1.817 4.334 -0.293 -1.366
H 0.197 0.139 -2.099 -0.089 -1.011 1.090
H -1.035 0.343 -1.080 2.478 2.388 -0.035